Conformers, calculated (isolated molecules, atoms numbered as in the SMILES, hydrogens last, from a machine-learned potential, ±0.004 eV)

N[C@@H]1[C@@H](B(O)O)[C@@H](S)[C@@](Cl)(CCO)O[C@H]1S:

conformer: shape | energy above the lowest (eV)
1: H17-N1-C2-C3 62°; C2-C3-B4-O5 -24°; C3-B4-O5-H21 -2°; C3-B4-O6-H22 178°; C3-C7-S8-H24 82°; N1 on C2 equatorial; B4 on C3 equatorial; S8 on C7 axial; Cl10 on C9 axial; C11 on C9 equatorial; S16 on C15 equatorial; hydrogen bond O5-H···N1 1.92 Å | 0.000
2: H17-N1-C2-C3 62°; C2-C3-B4-O5 -24°; C3-B4-O5-H21 -2°; C3-B4-O6-H22 178°; C3-C7-S8-H24 80°; N1 on C2 equatorial; B4 on C3 equatorial; S8 on C7 axial; Cl10 on C9 axial; C11 on C9 equatorial; S16 on C15 equatorial; hydrogen bond O5-H···N1 1.93 Å | 0.146
3: H17-N1-C2-C3 174°; C2-C3-B4-O5 73°; C3-B4-O5-H21 5°; C3-B4-O6-H22 178°; C3-C7-S8-H24 77°; N1 on C2 equatorial; B4 on C3 equatorial; S8 on C7 axial; Cl10 on C9 axial; C11 on C9 equatorial; S16 on C15 equatorial | 0.246
4: H17-N1-C2-C3 -63°; C2-C3-B4-O5 -113°; C3-B4-O5-H21 177°; C3-B4-O6-H22 10°; C3-C7-S8-H24 -174°; hydrogen bond O6-H···O13 1.97 Å; hydrogen bond O13-H···O14 2.11 Å | 0.346
5: H17-N1-C2-C3 174°; C2-C3-B4-O5 180°; C3-B4-O5-H21 -179°; C3-B4-O6-H22 179°; C3-C7-S8-H24 -151°; N1 on C2 equatorial; B4 on C3 equatorial; S8 on C7 axial; Cl10 on C9 axial; C11 on C9 equatorial; S16 on C15 equatorial; hydrogen bond N1-H···O6 2.25 Å | 0.375

N[C@@H]1[C@@H]2CCCC[C@@H]2CO[C@@H]1Sc1coc(S(N)(=O)=O)c1:

1: H22-N1-C2-C3 180°; O10-C11-S12-C13 64°; C11-S12-C13-C14 -22°; O15-C16-S17-N18 -65°; C16-S17-N18-H39 -107°; N1 on C2 equatorial; C4 on C3 axial; C7 on C8 equatorial; S12 on C11 axial; C2 on C3 equatorial; C9 on C8 axial | 0.000
2: H22-N1-C2-C3 75°; O10-C11-S12-C13 74°; C11-S12-C13-C14 -77°; O15-C16-S17-N18 176°; C16-S17-N18-H39 72°; N1 on C2 equatorial; C4 on C3 axial; C7 on C8 equatorial; S12 on C11 axial; C2 on C3 equatorial; C9 on C8 axial | 0.076
3: H22-N1-C2-C3 72°; O10-C11-S12-C13 71°; C11-S12-C13-C14 117°; O15-C16-S17-N18 65°; C16-S17-N18-H39 106° | 0.145
4: H22-N1-C2-C3 71°; O10-C11-S12-C13 72°; C11-S12-C13-C14 120°; O15-C16-S17-N18 -66°; C16-S17-N18-H39 122° | 0.158

N[C@@H]1[C@@H]2CCCC[C@H]2CO[C@@H]1Sc1coc(S(N)(=O)=O)c1:

1: H22-N1-C2-C3 82°; O10-C11-S12-C13 69°; C11-S12-C13-C14 115°; O15-C16-S17-N18 65°; C16-S17-N18-H39 106°; N1 on C2 axial; C4 on C3 equatorial; C7 on C8 equatorial; S12 on C11 equatorial; C2 on C3 equatorial; C9 on C8 equatorial | 0.000
2: H22-N1-C2-C3 83°; O10-C11-S12-C13 71°; C11-S12-C13-C14 -61°; O15-C16-S17-N18 -65°; C16-S17-N18-H39 -63°; N1 on C2 axial; C4 on C3 equatorial; C7 on C8 equatorial; S12 on C11 equatorial; C2 on C3 equatorial; C9 on C8 equatorial | 0.002
3: H22-N1-C2-C3 82°; O10-C11-S12-C13 71°; C11-S12-C13-C14 114°; O15-C16-S17-N18 179°; C16-S17-N18-H39 116°; N1 on C2 axial; C4 on C3 equatorial; C7 on C8 equatorial; S12 on C11 equatorial; C2 on C3 equatorial; C9 on C8 equatorial | 0.073
4: H22-N1-C2-C3 76°; O10-C11-S12-C13 163°; C11-S12-C13-C14 -4°; O15-C16-S17-N18 67°; C16-S17-N18-H39 107°; N1 on C2 axial; C4 on C3 equatorial; C7 on C8 equatorial; S12 on C11 equatorial; C2 on C3 equatorial; C9 on C8 equatorial | 0.162
5: H22-N1-C2-C3 -171°; O10-C11-S12-C13 173°; C11-S12-C13-C14 111°; O15-C16-S17-N18 179°; C16-S17-N18-H39 116°; N1 on C2 axial; C4 on C3 equatorial; C7 on C8 equatorial; S12 on C11 equatorial; C2 on C3 equatorial; C9 on C8 equatorial | 0.162

N[C@@H]1[C@H]2CCCC[C@@H]2CO[C@@H]1Sc1coc(S(N)(=O)=O)c1:

1: H22-N1-C2-C3 -61°; O10-C11-S12-C13 75°; C11-S12-C13-C14 122°; O15-C16-S17-N18 -65°; C16-S17-N18-H39 70°; N1 on C2 equatorial; C4 on C3 equatorial; C7 on C8 equatorial; S12 on C11 axial; C2 on C3 equatorial; C9 on C8 equatorial | 0.000
2: H22-N1-C2-C3 67°; O10-C11-S12-C13 68°; C11-S12-C13-C14 -22°; O15-C16-S17-N18 65°; C16-S17-N18-H39 64°; N1 on C2 equatorial; C4 on C3 equatorial; C7 on C8 equatorial; S12 on C11 axial; C2 on C3 equatorial; C9 on C8 equatorial | 0.000
3: H22-N1-C2-C3 -173°; O10-C11-S12-C13 69°; C11-S12-C13-C14 124°; O15-C16-S17-N18 65°; C16-S17-N18-H39 106°; N1 on C2 equatorial; C4 on C3 equatorial; C7 on C8 equatorial; S12 on C11 axial; C2 on C3 equatorial; C9 on C8 equatorial | 0.012
4: H22-N1-C2-C3 70°; O10-C11-S12-C13 70°; C11-S12-C13-C14 -63°; O15-C16-S17-N18 64°; C16-S17-N18-H39 107°; N1 on C2 equatorial; C4 on C3 equatorial; C7 on C8 equatorial; S12 on C11 axial; C2 on C3 equatorial; C9 on C8 equatorial | 0.023
5: H22-N1-C2-C3 -61°; O10-C11-S12-C13 79°; C11-S12-C13-C14 131°; O15-C16-S17-N18 -178°; C16-S17-N18-H39 113°; N1 on C2 equatorial; C4 on C3 equatorial; C7 on C8 equatorial; S12 on C11 axial; C2 on C3 equatorial; C9 on C8 equatorial | 0.085

N[C@@H]1C[C@@H](B(O)O)[C@@H]([C@H](N)c2nn[nH]c2OC(F)(F)F)N1:

1: H22-N1-C2-C3 -55°; C3-C4-B5-O6 -117°; C4-B5-O6-H28 -13°; C4-B5-O7-H29 -173°; C4-C8-C9-N10 -51° | 0.000
2: H22-N1-C2-C3 42°; C3-C4-B5-O6 164°; C4-B5-O6-H28 -179°; C4-B5-O7-H29 179°; C4-C8-C9-N10 175° | 0.085
3: H22-N1-C2-C3 180°; C3-C4-B5-O6 28°; C4-B5-O6-H28 171°; C4-B5-O7-H29 -175°; C4-C8-C9-N10 60° | 0.139
4: H22-N1-C2-C3 -77°; C3-C4-B5-O6 22°; C4-B5-O6-H28 170°; C4-B5-O7-H29 -175°; C4-C8-C9-N10 53°; hydrogen bond N10-H···O6 2.27 Å | 0.208

N[C@@H]1C[C@@H](B(O)O)c2nnoc21:

1: H13-N1-C2-C3 177°; C3-C4-B5-O6 141°; C4-B5-O6-H19 -3°; C4-B5-O7-H20 -179° | 0.000
2: H13-N1-C2-C3 51°; C3-C4-B5-O6 -32°; C4-B5-O6-H19 -178°; C4-B5-O7-H20 -3° | 0.052
3: H13-N1-C2-C3 -72°; C3-C4-B5-O6 -45°; C4-B5-O6-H19 0°; C4-B5-O7-H20 -2° | 0.157
4: H13-N1-C2-C3 -176°; C3-C4-B5-O6 42°; C4-B5-O6-H19 178°; C4-B5-O7-H20 -178° | 0.172